Conformers of CC(=O)[C@@H]1C[C@H](CCO)C[C@@H](O)N1CCCN (calculated, isolated molecules, atoms numbered as in the SMILES, hydrogens last, from a machine-learned potential, ±0.4 kJ/mol)

| conformer | shape | ΔE (kJ/mol) |
| --- | --- | --- |
| 1 | C1-C2-C4-C5 -88°; C5-C6-C7-C8 170°; C6-C7-C8-O9 75°; C7-C8-O9-H29 179°; C10-C11-O12-H33 -160°; C2 on C4 equatorial; C7 on C6 equatorial; O12 on C11 axial; C14 on N13 equatorial; hydrogen bond N17-H···N13 2.29 Å | 0.0 |
| 2 | C1-C2-C4-C5 74°; C5-C6-C7-C8 65°; C6-C7-C8-O9 175°; C7-C8-O9-H29 178°; C10-C11-O12-H33 -169°; C2 on C4 equatorial; C7 on C6 equatorial; O12 on C11 axial; C14 on N13 equatorial | 2.9 |
| 3 | C1-C2-C4-C5 -105°; C5-C6-C7-C8 65°; C6-C7-C8-O9 175°; C7-C8-O9-H29 177°; C10-C11-O12-H33 47°; C2 on C4 equatorial; C7 on C6 equatorial; O12 on C11 axial; C14 on N13 equatorial | 7.0 |
| 4 | C1-C2-C4-C5 75°; C5-C6-C7-C8 -62°; C6-C7-C8-O9 70°; C7-C8-O9-H29 63°; C10-C11-O12-H33 -62°; C2 on C4 equatorial; C7 on C6 equatorial; O12 on C11 axial; C14 on N13 equatorial | 10.7 |
| 5 | C1-C2-C4-C5 -89°; C5-C6-C7-C8 163°; C6-C7-C8-O9 68°; C7-C8-O9-H29 173°; C10-C11-O12-H33 -55°; C2 on C4 equatorial; C7 on C6 equatorial; O12 on C11 axial; C14 on N13 equatorial | 11.7 |